# Computed vibrations of C=C[C@H](COC)S/C=C/C(F)(F)F, C8H11F3OS (isolated molecules, harmonic)

Frequencies (harmonic, cm-1): 22, 31, 48, 71, 82, 100, 117, 150, 181, 222, 226, 263, 294, 341, 351, 378, 401, 432, 563, 567, 570, 673, 726, 760, 814, 856, 885, 890, 944, 964, 970, 1023, 1052, 1073, 1160, 1164, 1168, 1178, 1195, 1220, 1245, 1277, 1285, 1307, 1310, 1327, 1338, 1416, 1464, 1482, 1501, 1510, 1524, 1677, 1684, 2980, 3001, 3022, 3059, 3070, 3142, 3149, 3174, 3184, 3202, 3239
Zero-point energy: 113.9 kcal/mol
Entropy at 298.15 K (vibrations below 60 cm^-1 counted as 60): 517.7 J/(mol K)
Rotational constants (GHz): 1.539, 0.262, 0.239